Calculated tautomeric equilibria (gas phase, 298.15 K, ±0.04 eV)

| tautomer A | tautomer B | ΔH (A to B) (eV) | ΔG (A to B) (eV) |
| --- | --- | --- | --- |
| C#CC1(OC(=O)C2N=NC(C(C)C)=N2)CC1(C#C)OC(F)(F)F | C#CC1(OC(=O)c2n[nH]c(C(C)C)n2)CC1(C#C)OC(F)(F)F | -1.199 | -1.186 |
| C#CC1(OC(=O)c2nnc(C(C)C)[nH]2)CC1(C#C)OC(F)(F)F | C#CC1(OC(=O)c2n[nH]c(C(C)C)n2)CC1(C#C)OC(F)(F)F | -0.124 | -0.125 |
| C#CC1(OC(=O)C2NN=C(C(=C)C)N2)CC1(C#C)OC(F)(F)F | C#CC1(OC(=O)c2n[nH]c(C(C)C)n2)CC1(C#C)OC(F)(F)F | -1.230 | -1.249 |
| C#CC1(OC(=O)C2=NNC(=C(C)C)N2)CC1(C#C)OC(F)(F)F | C#CC1(OC(=O)c2n[nH]c(C(C)C)n2)CC1(C#C)OC(F)(F)F | -1.121 | -1.061 |
| C#CC1(OC2=CC(C)C(=O)C=C2)CCNCC1Br | C#CC1(Oc2ccc(O)c(C)c2)CCNCC1Br | -0.847 | -0.825 |